## Calculated reaction energies (gas phase, 298.15 K, machine-learned potential, ±2 kJ/mol)

| reaction | reaction enthalpy (kJ/mol) | Gibbs energy of reaction (kJ/mol) |
| --- | --- | --- |
| COC(CC=O)CCO ⇌ C=CC(CC=O)OC + water, O | 36.7 | -11.4 |